# Geometry and vibrations (computed, gas phase, Å, at the energy minimum)

## CC(C)(C)c1ccc(CN)cc1, C11H17N

Frequencies (harmonic, cm-1): 33, 56, 69, 161, 188, 233, 247, 272, 285, 312, 334, 337, 368, 374, 414, 456, 465, 516, 583, 650, 668, 761, 802, 852, 852, 863, 884, 927, 946, 956, 961, 969, 986, 1037, 1048, 1054, 1096, 1124, 1135, 1158, 1210, 1242, 1245, 1246, 1311, 1326, 1347, 1372, 1392, 1400, 1402, 1430, 1445, 1487, 1490, 1495, 1498, 1509, 1513, 1525, 1553, 1617, 1662, 1666, 3028, 3029, 3033, 3052, 3099, 3103, 3104, 3110, 3111, 3115, 3117, 3160, 3162, 3184, 3208, 3489, 3571
Zero-point energy: 679 kJ/mol
Entropy at 298.15 K (vibrations below 60 cm^-1 counted as 60): 458.4 J/(mol K)
Rotational constants (GHz): 2.282, 0.467, 0.440

29
CC(C)(C)c1ccc(CN)cc1
C 1.39 -0.30 1.45
C 1.78 1.69 2.96
C -0.52 -2.37 -1.75
H -0.62 -3.04 -0.90
H -1.51 1.47 -0.34
C -1.06 -0.98 -1.43
H 0.54 -2.33 -2.04
C 0.74 -0.94 0.40
H 0.13 0.00 -2.97
C 1.02 0.97 1.86
H 3.56 1.89 2.00
H -1.45 -0.56 -3.52
C -0.69 0.96 0.15
H 2.60 3.17 1.83
H 2.20 -0.81 1.96
C -0.32 -0.32 -0.28
H 2.15 0.96 3.68
H 1.05 -1.93 0.11
C -0.03 1.59 1.20
C -0.92 -0.11 -2.69
H 1.10 2.35 3.49
H -1.33 0.89 -2.53
N 2.92 2.49 2.50
H -1.07 -2.79 -2.59
H -0.35 2.58 1.51
H -3.08 -1.58 -1.90
H -3.00 -0.14 -0.89
H -2.67 -1.72 -0.18
C -2.54 -1.11 -1.08

## CC(C)(C)c1ccc(S)cc1, C10H14S

Frequencies (harmonic, cm-1): 52, 70, 82, 173, 200, 245, 266, 274, 308, 334, 343, 353, 409, 414, 449, 464, 546, 598, 646, 736, 754, 833, 841, 860, 935, 945, 956, 959, 964, 979, 1033, 1048, 1054, 1120, 1139, 1153, 1217, 1240, 1246, 1308, 1312, 1342, 1400, 1400, 1430, 1436, 1487, 1490, 1494, 1509, 1513, 1525, 1538, 1607, 1648, 2718, 3028, 3029, 3033, 3103, 3104, 3109, 3111, 3114, 3117, 3173, 3180, 3190, 3211
Zero-point energy: 556 kJ/mol
Entropy at 298.15 K (vibrations below 60 cm^-1 counted as 60): 444.4 J/(mol K)
Rotational constants (GHz): 2.559, 0.469, 0.433

25
CC(C)(C)c1ccc(S)cc1
H -1.63 -2.07 1.96
C 0.03 0.08 -0.15
H 0.84 -0.28 2.46
H -2.77 0.04 0.11
H -1.42 1.31 -1.16
H -1.50 -2.16 0.20
C -1.02 -1.80 1.11
H -0.06 -2.31 1.20
C -2.21 0.37 0.99
C 1.33 -0.42 -0.25
H -2.15 1.46 0.97
H 1.72 -1.06 0.53
H 0.01 1.85 -3.06
H 3.15 -0.53 -1.38
S 2.65 1.12 -3.77
C -0.14 0.19 2.34
H 0.00 1.27 2.32
H -2.79 0.08 1.87
C -0.42 0.90 -1.19
H -0.75 -0.06 3.21
C 0.39 1.21 -2.28
H 3.76 0.49 -3.38
C -0.83 -0.28 1.05
C 2.15 -0.12 -1.33
C 1.68 0.70 -2.36

## CC(C)(C)c1ccc([N+](=O)[O-])cc1, C10H13NO2

Frequencies (harmonic, cm-1): 40, 62, 73, 165, 193, 240, 258, 268, 294, 336, 340, 346, 397, 419, 443, 459, 534, 541, 591, 641, 710, 739, 773, 850, 852, 874, 875, 948, 957, 963, 986, 998, 1033, 1049, 1055, 1127, 1132, 1142, 1210, 1244, 1246, 1310, 1327, 1348, 1387, 1402, 1402, 1432, 1438, 1488, 1491, 1495, 1510, 1514, 1526, 1539, 1581, 1648, 1653, 3031, 3032, 3036, 3108, 3109, 3112, 3115, 3117, 3119, 3194, 3216, 3233, 3234
Zero-point energy: 566 kJ/mol
Entropy at 298.15 K (vibrations below 60 cm^-1 counted as 60): 454.9 J/(mol K)
Rotational constants (GHz): 2.157, 0.401, 0.365

26
CC(C)(C)c1ccc([N+](=O)[O-])cc1
H -2.28 1.96 -1.72
H -0.46 1.09 -3.24
H 2.34 1.21 2.11
H 0.99 1.86 0.15
C -1.69 1.64 -0.86
C -0.15 -1.30 0.55
H -2.35 -0.32 -2.58
C 0.61 -1.67 1.65
H -2.51 -0.98 -0.95
C 1.64 0.52 1.66
O 2.15 -2.27 3.80
H -2.37 1.40 -0.04
C 1.50 -0.76 2.19
H -1.24 -1.58 -2.03
C -0.03 -0.03 -0.02
C -1.79 -0.69 -1.72
H 0.52 -2.65 2.09
H 0.72 -0.08 -2.66
H -0.84 -2.02 0.13
H 0.77 1.59 -2.09
C 0.11 0.78 -2.37
C -0.85 0.41 -1.23
C 0.88 0.87 0.56
H -1.07 2.47 -0.55
O 3.07 -0.31 3.81
N 2.30 -1.14 3.35